Enthalpies of isomers (calculated, isolated molecules, 298.15 K, ±0.3 kcal/mol):

C7H11NO2

isomer: ΔH relative to the lowest isomer listed (kcal/mol)
- C=C(C)[C@H]1C(=O)N[C@@H]1OC: 0.0
- C=C[C@H]1CCC[C@@H]1[N+](=O)[O-]: 43.9

C11H10ClFO

- O=C1[C@@H](Cl)CC[C@H]1c1ccc(F)cc1: 0.0
- O=C1[C@H](Cl)CC[C@H]1c1ccc(F)cc1: 1.2

C13H16N4O4S2

- C#C[C@H]1O[C@](NC(=O)c2csnn2)(S(C)(=O)=O)C[C@@H]2CCN[C@H]21: 2.8
- C#C[C@H]1O[C@@](NC(=O)c2csnn2)(S(C)(=O)=O)C[C@H]2CCN[C@@H]21: 0.9
- C#C[C@H]1O[C@@](NC(=O)c2csnn2)(S(C)(=O)=O)C[C@H]2CCN[C@H]21: 0.0
- C#C[C@H]1O[C@](NC(=O)c2csnn2)(S(C)(=O)=O)C[C@H]2CCN[C@@H]21: 3.6